## Bonds broken and formed, computed (isolated molecules, 298.15 K, bond dissociation enthalpies in kcal/mol, from a machine-learned potential, ±0.4 kcal/mol)

CCC(=O)CCl + [H][H] -> CC + O=CCCl; broken C-C in CCC(=O)CCl 84.1, H-H in [H][H] 104.1; formed C-H in CC 101.0, C-H in O=CCCl 89.3; ΔH 188.2 - 190.3 = -2.1 kcal/mol